Calculated vibrations (gas phase, harmonic)

CC(C)(C)c1nc(NO)n(C(N)=O)n1, C7H13N5O2

Harmonic vibrations (cm^-1): 31, 76, 82, 126, 145, 150, 185, 220, 227, 258, 259, 277, 279, 291, 304, 348, 365, 393, 441, 461, 492, 568, 596, 617, 684, 697, 721, 766, 784, 844, 923, 954, 961, 969, 1017, 1042, 1054, 1055, 1104, 1187, 1228, 1242, 1250, 1265, 1328, 1384, 1398, 1405, 1429, 1447, 1472, 1483, 1492, 1495, 1506, 1508, 1520, 1547, 1588, 1608, 1637, 1800, 3034, 3035, 3041, 3110, 3112, 3118, 3124, 3126, 3129, 3565, 3602, 3674, 3753
Zero-point energy: 5.977 eV
Entropy at 298.15 K (vibrations below 60 cm^-1 counted as 60): 499.8 J/(mol K)
Rotational constants (GHz): 1.015, 0.510, 0.368

CC(C)(C)c1nc(O)cnc1[Si@@](C)(CNN)CSCO, C12H24N4O2SSi

Harmonic vibrations (cm^-1): 21, 26, 37, 48, 64, 69, 86, 98, 109, 118, 135, 150, 160, 174, 188, 202, 216, 224, 229, 254, 279, 283, 286, 303, 308, 315, 317, 354, 363, 371, 404, 408, 442, 479, 504, 507, 531, 557, 633, 660, 681, 691, 708, 710, 724, 759, 781, 803, 815, 822, 837, 840, 875, 907, 929, 950, 953, 964, 981, 991, 1041, 1042, 1054, 1061, 1082, 1098, 1142, 1149, 1155, 1179, 1197, 1218, 1226, 1247, 1256, 1272, 1284, 1296, 1324, 1330, 1350, 1399, 1400, 1404, 1416, 1434, 1436, 1451, 1456, 1466, 1468, 1482, 1486, 1488, 1489, 1492, 1507, 1508, 1525, 1592, 1619, 1664, 2983, 3032, 3034, 3034, 3035, 3036, 3040, 3057, 3096, 3099, 3105, 3115, 3116, 3119, 3130, 3149, 3162, 3179, 3192, 3422, 3454, 3568, 3783, 3818
Zero-point energy: 9.955 eV
Entropy at 298.15 K (vibrations below 60 cm^-1 counted as 60): 690.7 J/(mol K)
Rotational constants (GHz): 0.315, 0.213, 0.187

CC(C)(C)c1nc(OC(F)(F)F)cnc1F, C9H10F4N2O

Harmonic vibrations (cm^-1): 22, 51, 76, 90, 98, 169, 197, 223, 257, 264, 298, 305, 315, 338, 363, 379, 399, 408, 452, 514, 525, 539, 587, 617, 623, 671, 696, 722, 806, 826, 848, 916, 918, 954, 961, 971, 1017, 1047, 1056, 1124, 1207, 1245, 1247, 1249, 1254, 1274, 1289, 1310, 1340, 1402, 1407, 1428, 1441, 1470, 1486, 1491, 1496, 1511, 1516, 1531, 1607, 1632, 3037, 3038, 3044, 3110, 3111, 3123, 3131, 3135, 3138, 3215
Zero-point energy: 5.180 eV
Entropy at 298.15 K (vibrations below 60 cm^-1 counted as 60): 505.9 J/(mol K)
Rotational constants (GHz): 0.921, 0.352, 0.283

CC(C)(C)c1nc(O[C@@H]2CCC[C@H](S(N)(=O)=O)C2)oc1C(F)(F)F, C14H21F3N2O4S

Harmonic vibrations (cm^-1): 17, 20, 22, 37, 38, 68, 100, 109, 135, 138, 143, 159, 195, 229, 234, 236, 248, 271, 276, 278, 293, 300, 306, 318, 336, 349, 381, 384, 388, 409, 436, 448, 473, 480, 490, 522, 529, 561, 571, 595, 598, 654, 680, 741, 750, 764, 776, 796, 833, 852, 871, 896, 917, 939, 951, 960, 962, 968, 985, 1024, 1054, 1058, 1059, 1059, 1081, 1088, 1092, 1124, 1148, 1156, 1173, 1176, 1187, 1208, 1231, 1238, 1248, 1263, 1265, 1288, 1306, 1323, 1326, 1347, 1361, 1378, 1383, 1385, 1397, 1401, 1403, 1405, 1408, 1432, 1445, 1485, 1494, 1496, 1499, 1501, 1501, 1508, 1516, 1517, 1533, 1594, 1644, 1663, 3031, 3033, 3034, 3036, 3042, 3044, 3048, 3049, 3062, 3096, 3104, 3109, 3111, 3114, 3122, 3126, 3128, 3132, 3141, 3537, 3649
Zero-point energy: 9.797 eV
Entropy at 298.15 K (vibrations below 60 cm^-1 counted as 60): 675.9 J/(mol K)
Rotational constants (GHz): 0.391, 0.103, 0.093

CC(C)(C)c1nc([N+](=O)[O-])nc(F)c1O, C8H10FN3O3

Harmonic vibrations (cm^-1): 29, 49, 85, 126, 144, 206, 222, 232, 255, 285, 293, 305, 316, 327, 365, 368, 409, 418, 425, 469, 543, 552, 605, 671, 708, 731, 783, 814, 826, 841, 943, 956, 961, 972, 991, 1055, 1056, 1205, 1236, 1245, 1256, 1293, 1330, 1350, 1398, 1401, 1408, 1433, 1466, 1480, 1485, 1491, 1497, 1511, 1515, 1532, 1606, 1620, 1655, 3039, 3040, 3046, 3111, 3113, 3125, 3136, 3140, 3144, 3797
Zero-point energy: 5.111 eV
Entropy at 298.15 K (vibrations below 60 cm^-1 counted as 60): 489.9 J/(mol K)
Rotational constants (GHz): 0.823, 0.498, 0.338